Calculated geometry (isolated molecules, Å, at the energy minimum)

CO[C@@H]1CCC[C@@H]2[C@H]1[N@@]2[C@H](O)NN[C@](O)(Cc1nnn[nH]1)C(N)=O, C12H22N8O4

46
CO[C@@H]1CCC[C@@H]2[C@H]1[N@@]2[C@H](O)NN[C@](O)(Cc1nnn[nH]1)C(N)=O C12H22N8O4
H 0.8468 -1.7716 0.9591
H 2.9682 1.3923 2.7503
N -1.3828 0.7234 -0.1415
C 3.1861 0.3500 2.5087
H -3.1292 -1.0255 -2.4306
H 2.7339 1.4303 0.0464
H 4.8874 1.0086 1.3597
H -1.4350 -1.8181 0.4563
N -4.2995 2.5975 -3.3103
H -1.2729 1.9972 1.3560
O -3.4974 -1.0863 1.3418
N -3.2900 3.2205 -2.8088
O 2.9557 -1.8880 -0.4545
H 2.8018 -1.7713 -2.5162
C 4.0859 0.2749 1.2753
C 1.8720 -0.3756 2.3156
H 1.4954 -0.9455 3.1570
N -1.4507 1.0084 1.2490
H -1.6834 2.4951 -1.7327
H -0.4993 0.8122 3.0382
C -2.2211 -0.3973 -0.5766
N -4.6004 0.1885 -0.1386
H 4.5525 -0.7103 1.2260
C -0.5103 0.2790 2.0826
H 1.6650 -0.4258 -1.0926
C 2.3084 -0.6477 -0.2272
O -0.9417 -1.0418 2.2577
H -1.9162 -1.0335 2.2657
H 4.3934 -1.3302 -1.8569
C -2.4676 -0.2362 -2.0821
C 1.4447 -0.8731 0.9853
N -2.4809 2.2750 -2.3051
N 0.8380 0.3364 1.5525
H 3.7043 -0.0767 3.3681
C 3.2952 0.4959 -0.0089
O -1.5734 -1.6365 -0.4850
C -3.5049 -0.4530 0.2960
N -4.1739 1.2516 -3.1365
C -3.0319 1.0716 -2.5042
H -0.4223 0.4923 -0.3975
H -1.4997 -0.3901 -2.5618
H -5.4248 0.1028 0.4300
H 3.8700 -3.0224 -1.8459
H -4.6930 0.5779 -1.0610
H 3.9622 0.5700 -0.8679
C 3.5351 -1.9951 -1.7350

Rotational constants (GHz): 0.398, 0.142, 0.127

CO[C@@H]1CCC[C@@H]2C[C@@H](CN)[C@@H](C)C[C@H]21, C13H25NO

40
CO[C@@H]1CCC[C@@H]2C[C@@H](CN)[C@@H](C)C[C@H]21 C13H25NO
H -3.5032 0.8529 -3.0839
H -3.6210 2.4551 -2.3392
C -0.5280 -2.4619 -0.3485
C 2.7871 0.3460 0.8782
C -0.1811 1.3264 0.3578
H -0.2183 1.0086 2.4571
H -1.6323 -0.1995 0.7504
C -0.8648 0.0127 -0.0066
H -1.2589 -2.7114 0.4284
H -3.0251 -1.4187 -0.9722
H 1.9038 -0.0047 2.7717
H 0.0916 -1.4410 2.1248
H 0.8958 -0.9369 -0.7635
C 1.5491 0.0893 1.7370
C -2.9566 1.6151 -2.5232
H 1.8075 2.9664 1.2906
C -1.2305 -2.3740 -1.6969
N 3.7136 -0.7859 0.9600
H 0.2166 -3.2608 -0.3542
H 1.5613 -2.0344 1.3543
H 0.3653 3.3398 2.2222
H 4.5344 -0.6064 0.3976
O -2.5240 1.1483 -1.2675
H -0.8322 0.3473 -2.1224
H 1.7277 2.5281 2.9978
H -2.1096 1.9547 -3.1283
H 4.0388 -0.8919 1.9133
H -0.4840 -2.2082 -2.4797
C 0.8430 -1.2147 1.3605
H 0.5351 1.5866 -0.4306
C 1.1481 2.5955 2.0755
C 0.1419 -1.1410 0.0083
C 0.5399 1.2487 1.7025
H -2.7184 -1.1602 -2.6856
C -2.2386 -1.2300 -1.7083
H 3.2459 1.2886 1.1922
C -1.5761 0.0941 -1.3494
H 2.5056 0.4636 -0.1691
H -0.9195 2.1280 0.3833
H -1.7300 -3.3143 -1.9342

Rotational constants (GHz): 0.859, 0.412, 0.313